## Conformers, computed (isolated molecules, atoms numbered as in the SMILES, hydrogens last, machine-learned potential, ±0.4 kJ/mol)

### C=CCCC(=O)NCCCO

conformer,shape,energy above the lowest (kJ/mol)
1,C1-C2-C3-C4 0°; C2-C3-C4-C5 175°; C3-C4-C5-O6 -47°; C4-C5-N7-C8 -180°; C5-N7-C8-C9 -92°; hydrogen bond O11-H···O6 1.92 Å,0.00
2,C1-C2-C3-C4 -110°; C2-C3-C4-C5 70°; C3-C4-C5-O6 58°; C4-C5-N7-C8 170°; C5-N7-C8-C9 -79°,6.47
3,C1-C2-C3-C4 -1°; C2-C3-C4-C5 179°; C3-C4-C5-O6 -56°; C4-C5-N7-C8 -178°; C5-N7-C8-C9 93°; hydrogen bond O11-H···O6 1.89 Å,8.30
4,C1-C2-C3-C4 2°; C2-C3-C4-C5 63°; C3-C4-C5-O6 -149°; C4-C5-N7-C8 -175°; C5-N7-C8-C9 -171°; hydrogen bond N7-H···O11 2.05 Å,16.37
5,C1-C2-C3-C4 -117°; C2-C3-C4-C5 179°; C3-C4-C5-O6 -41°; C4-C5-N7-C8 176°; C5-N7-C8-C9 -77°,16.72

### C=CCCC(=O)NCCF

conformer,shape,energy above the lowest (kJ/mol)
1,C1-C2-C3-C4 -110°; C2-C3-C4-C5 64°; C3-C4-C5-O6 56°; C4-C5-N7-C8 170°; C5-N7-C8-C9 -84°,0.00
2,C1-C2-C3-C4 -118°; C2-C3-C4-C5 -66°; C3-C4-C5-O6 -34°; C4-C5-N7-C8 172°; C5-N7-C8-C9 -82°,1.46
3,C1-C2-C3-C4 119°; C2-C3-C4-C5 175°; C3-C4-C5-O6 -40°; C4-C5-N7-C8 -177°; C5-N7-C8-C9 84°,2.96
4,C1-C2-C3-C4 -117°; C2-C3-C4-C5 -173°; C3-C4-C5-O6 46°; C4-C5-N7-C8 -173°; C5-N7-C8-C9 83°,2.97

### C=CCCC(=O)NCCl

conformer,shape,energy above the lowest (kJ/mol)
1,C1-C2-C3-C4 115°; C2-C3-C4-C5 69°; C3-C4-C5-O6 8°; C4-C5-N7-C8 -16°; C5-N7-C8-Cl9 -76°,0.00
2,C1-C2-C3-C4 -2°; C2-C3-C4-C5 -75°; C3-C4-C5-O6 -16°; C4-C5-N7-C8 -12°; C5-N7-C8-Cl9 -78°,2.85
3,C1-C2-C3-C4 -112°; C2-C3-C4-C5 -63°; C3-C4-C5-O6 -77°; C4-C5-N7-C8 9°; C5-N7-C8-Cl9 78°,3.64
4,C1-C2-C3-C4 -119°; C2-C3-C4-C5 -178°; C3-C4-C5-O6 96°; C4-C5-N7-C8 -17°; C5-N7-C8-Cl9 -76°,4.66
5,C1-C2-C3-C4 -118°; C2-C3-C4-C5 179°; C3-C4-C5-O6 -96°; C4-C5-N7-C8 17°; C5-N7-C8-Cl9 76°,5.53

### C=CCCC(=O)NCN

conformer,shape,energy above the lowest (kJ/mol)
1,C1-C2-C3-C4 -119°; C2-C3-C4-C5 -175°; C3-C4-C5-O6 52°; C4-C5-N7-C8 -179°; C5-N7-C8-N9 70°,0.00
2,C1-C2-C3-C4 0°; C2-C3-C4-C5 72°; C3-C4-C5-O6 37°; C4-C5-N7-C8 -179°; C5-N7-C8-N9 -69°,0.08
3,C1-C2-C3-C4 -118°; C2-C3-C4-C5 -174°; C3-C4-C5-O6 57°; C4-C5-N7-C8 -173°; C5-N7-C8-N9 75°,5.02
4,C1-C2-C3-C4 0°; C2-C3-C4-C5 -177°; C3-C4-C5-O6 51°; C4-C5-N7-C8 -173°; C5-N7-C8-N9 75°,5.83